**Computed bond lengths and angles (gas phase, atoms numbered as in the SMILES, hydrogens last)**

COCCC[C@H](F)Br

bond	length (Å)
C1-O2	1.408
O2-C3	1.410
C3-C4	1.512
C4-C5	1.525
C5-C6	1.503
C6-F7	1.367
C6-Br8	1.944
C1-H9	1.086
C1-H10	1.095
C1-H11	1.094
C3-H12	1.096
C3-H13	1.098
C4-H14	1.092
C4-H15	1.090
C5-H16	1.091
C5-H17	1.088
C6-H18	1.087

angle	value (degrees)
C1-O2-C3	111.7
O2-C3-C4	108.5
C3-C4-C5	111.7
C4-C5-C6	111.2
C5-C6-F7	110.5
C5-C6-Br8	111.2
F7-C6-Br8	108.0

CCC#C[C@H](N)[C@]1([N+](=O)[O-])CNC[C@H]2CCS[C@@H]21

bond	length (Å)
C1-C2	1.528
C2-C3	1.463
C3#C4	1.207
C4-C5	1.464
C5-N6	1.469
C5-C7	1.541
C7-N8	1.526
N8=O9	1.222
N8-O10	1.222
C7-C11	1.552
C11-N12	1.450
N12-C13	1.467
C13-C14	1.529
C14-C15	1.518
C15-C16	1.524
C16-S17	1.827
S17-C18	1.825
C18-C7	1.540
C18-C14	1.526
C1-H19	1.088
C1-H20	1.089
C1-H21	1.088
C2-H22	1.091
C2-H23	1.090
C5-H24	1.091
N6-H25	1.011
N6-H26	1.010
C11-H27	1.091
C11-H28	1.085
N12-H29	1.010
C13-H30	1.092
C13-H31	1.093
C14-H32	1.091
C15-H33	1.091
C15-H34	1.092
C16-H35	1.089
C16-H36	1.087
C18-H37	1.092

angle	value (degrees)
C1-C2-C3	112.0
C2-C3-C4	176.8
C3-C4-C5	176.1
C4-C5-N6	109.4
C4-C5-C7	111.6
N6-C5-C7	108.4
C5-C7-N8	106.5
C5-C7-C11	112.2
C5-C7-C18	116.3
N8-C7-C11	108.0
N8-C7-C18	105.0
C11-C7-C18	108.3
C7-N8-O9	116.8
C7-N8-O10	118.9

CP(C)/C=C/C=C/C=C/[N+](=O)[O-]

bond	length (Å)
C1-P2	1.839
P2-C3	1.839
P2-C4	1.814
C4=C5	1.345
C5-C6	1.446
C6=C7	1.349
C7-C8	1.441
C8=C9	1.337
C9-N10	1.448
N10=O11	1.226
N10-O12	1.223
C1-H13	1.090
C1-H14	1.089
C1-H15	1.091
C3-H16	1.091
C3-H17	1.089
C3-H18	1.090
C4-H19	1.090
C5-H20	1.085
C6-H21	1.085
C7-H22	1.084
C8-H23	1.083
C9-H24	1.077

angle	value (degrees)
C1-P2-C3	98.4
C1-P2-C4	98.8
C3-P2-C4	98.8
P2-C4-C5	122.2
C4-C5-C6	123.6
C5-C6-C7	123.4
C6-C7-C8	122.4
C7-C8-C9	122.9
C8-C9-N10	120.7
C9-N10-O11	115.8
C9-N10-O12	119.2
O11-N10-O12	125.0

CP(C)/C=C/C=C\C=C/[N+](=O)[O-]

bond	length (Å)
C1-P2	1.839
P2-C3	1.839
P2-C4	1.814
C4=C5	1.345
C5-C6	1.449
C6=C7	1.354
C7-C8	1.445
C8=C9	1.342
C9-N10	1.448
N10=O11	1.225
N10-O12	1.226
C1-H13	1.090
C1-H14	1.088
C1-H15	1.091
C3-H16	1.089
C3-H17	1.091
C3-H18	1.090
C4-H19	1.090
C5-H20	1.083
C6-H21	1.084
C7-H22	1.077
C8-H23	1.082
C9-H24	1.076

angle	value (degrees)
C1-P2-C3	98.4
C1-P2-C4	98.7
C3-P2-C4	98.7
P2-C4-C5	122.2
C4-C5-C6	122.7
C5-C6-C7	127.2
C6-C7-C8	123.3
C7-C8-C9	130.0
C8-C9-N10	125.9
C9-N10-O11	120.1
C9-N10-O12	115.4
O11-N10-O12	124.6